A relaxed molecule, computed positions (Å). Atoms in no particular order

Positions:
H1 -1.99 0.95 -1.14
H2 -0.59 -1.84 2.53
C3 -0.37 1.30 -2.43
C4 -0.19 0.17 -0.25
C5 -0.19 -0.93 2.10
C6 0.22 2.00 -3.21
H7 0.74 2.61 -3.91
H8 -1.37 -0.47 -1.93
C9 -0.88 -0.70 0.76
H10 3.53 -1.05 1.90
H11 0.13 1.10 0.25
O12 -1.97 -1.19 0.57
C13 1.27 -0.97 2.03
H14 -0.49 -0.10 2.75
H15 0.74 -0.32 -0.55
C16 -1.07 0.46 -1.46
C17 2.47 -1.01 1.96

SMILES: C#CCCC(=O)CC#C